Computed bonds broken and formed (isolated molecules, 298.15 K, bond dissociation enthalpies in kJ/mol, ±2 kJ/mol)

CC(=O)C1CCC(=O)O1 + C → CC(=O)C1CC(C)C(=O)O1 + [H][H]; broken C-H in CC(=O)C1CCC(=O)O1 397.6, C-H in C 438.0; formed C-C in CC(=O)C1CC(C)C(=O)O1 357.0, H-H in [H][H] 435.4; ΔH 835.6 - 792.4 = 43.2 kJ/mol

NC(=O)CC=NCC=O + Cl → NC(=O)CC=NCCl + C=O; broken C-C in NC(=O)CC=NCC=O 299.5, Cl-H in Cl 431.1; formed C-Cl in NC(=O)CC=NCCl 298.7, C-H in C=O 368.5; ΔH 730.6 - 667.2 = 63.4 kJ/mol

OCc1cc(O)n[nH]1 + S → OCS + Oc1cc[nH]n1; broken C-C in OCc1cc(O)n[nH]1 447.3, S-H in S 380.5; formed C-S in OCS 304.6, C-H in Oc1cc[nH]n1 499.1; ΔH 827.8 - 803.7 = 24.1 kJ/mol

C#CCC[SiH3] + F → FC[SiH3] + C#CC; broken C-C in C#CCC[SiH3] 314.4, F-H in F 570.3; formed C-F in FC[SiH3] 434.3, C-H in C#CC 382.9; ΔH 884.7 - 817.2 = 67.5 kJ/mol